# Acidities, computed (isolated molecules, 298.15 K, ±2 kJ/mol)

## C#Cc1ncccc1O

ion formed: atom | deprotonation enthalpy (kJ/mol)
C#Cc1ncccc1[O-]: O | 1427
[C-]#Cc1ncccc1O: C | 1498

## CSCC(F)CC(C)=O

CSCC(F)[CH-]C(C)=O: C | 1484
[CH2-]C(=O)CC(F)CSC: C | 1494

## CN(C)C1CCC(S)C1

CN(C)C1CCC([S-])C1: S | 1470

## CCC(C)CS

CCC(C)C[S-]: S | 1477